Vibrations of COC(=O)CC(=O)O[C@@H](C)CNC(C)=O, C9H15NO5 (calculated, gas phase, harmonic):

Frequencies (harmonic, cm-1): 19, 44, 48, 64, 68, 83, 102, 110, 146, 155, 170, 193, 237, 248, 276, 295, 344, 382, 406, 417, 438, 554, 590, 604, 616, 663, 682, 714, 791, 831, 852, 910, 930, 975, 978, 1004, 1013, 1042, 1051, 1061, 1136, 1154, 1185, 1190, 1193, 1215, 1242, 1286, 1309, 1328, 1366, 1374, 1392, 1402, 1410, 1434, 1456, 1480, 1482, 1482, 1489, 1496, 1499, 1506, 1508, 1584, 1740, 1783, 1802, 3056, 3056, 3070, 3078, 3087, 3088, 3136, 3140, 3140, 3144, 3146, 3151, 3155, 3189, 3612
Zero-point energy: 154.8 kcal/mol
Entropy at 298.15 K (vibrations below 60 cm^-1 counted as 60): 558.0 J/(mol K)
Rotational constants (GHz): 0.784, 0.396, 0.292